Calculated effects of one substituent (gas phase, 298.15 K, from a machine-learned potential, ±0.02 eV)

Bond dissociation enthalpy

substituent,molecule,product,bond dissociation enthalpy (eV)
isopropyl,COC(=O)c1cccc(CCC(C)C)c1,COC(=O)c1c[c]cc(CCC(C)C)c1 + [H],4.887
tert-butyl,COC(=O)c1cccc(CCC(C)(C)C)c1,COC(=O)c1c[c]cc(CCC(C)(C)C)c1 + [H],4.888
amino,COC(=O)c1cccc(CCN)c1,COC(=O)c1c[c]cc(CCN)c1 + [H],4.890
fluoro,COC(=O)c1cccc(CCF)c1,COC(=O)c1c[c]cc(CCF)c1 + [H],4.898
bromo,COC(=O)c1cccc(CCBr)c1,COC(=O)c1c[c]cc(CCBr)c1 + [H],4.900

Deprotonation enthalpy

substituent,molecule,product,deprotonation enthalpy (eV)
carboxy,CC(=O)ONCC(=O)O,[CH2-]C(=O)ONCC(=O)O,15.128
cyano,CC(=O)ONCC#N,[CH2-]C(=O)ONCC#N,15.449
4-nitrophenyl,CC(=O)ONCc1ccc([N+](=O)[O-])cc1,[CH2-]C(=O)ONCc1ccc([N+](=O)[O-])cc1,15.460
4-pyridyl,CC(=O)ONCc1ccncc1,[CH2-]C(=O)ONCc1ccncc1,15.593
ethynyl,C#CCNOC(C)=O,C#CCNOC([CH2-])=O,15.743

Hydrogenation of the C=C bond with [H][H]

substituent,molecule,product,reaction enthalpy (eV)
trifluoromethoxy,FC(F)(F)OC1=CC(S)C1,FC(F)(F)OC1CC(S)C1,-1.433
chloromethyl,SC1C=C(CCl)C1,SC1CC(CCl)C1,-1.406
ethyl,CCC1=CC(S)C1,CCC1CC(S)C1,-1.339
formyl,O=CC1=CC(S)C1,O=CC1CC(S)C1,-1.322
2-furyl,SC1C=C(c2ccco2)C1,SC1CC(c2ccco2)C1,-1.247